Computed isomers of C18H34N3OP (isolated molecules, 298.15 K, ±1.4 kJ/mol):

isomer                                                          ΔH relative to the lowest isomer listed (kJ/mol)
C[C@@H]1CCC[C@@H]1[P@@](C)CNC(=O)[C@@H]1NCC[C@@H]2NCCCC[C@H]21  0.0
C[C@@H]1CCC[C@@H]1[P@@](C)CNC(=O)[C@@H]1NCC[C@H]2NCCCC[C@H]21   13.9
C[C@@H]1CCC[C@H]1[P@](C)CNC(=O)[C@@H]1NCC[C@H]2NCCCC[C@@H]21    15.6
C[C@@H]1CCC[C@@H]1[P@](C)CNC(=O)[C@@H]1NCC[C@H]2NCCCC[C@H]21    19.2